Reaction enthalpies from bond strengths (computed, isolated molecules, 298.15 K, bond dissociation enthalpies in kcal/mol, ±0.5 kcal/mol)

CCC=NC[SiH3] + BrBr → CCC=NBr + [SiH3]CBr
Broken: N-C in CCC=NC[SiH3] 70.7, Br-Br in BrBr 46.0
Formed: N-Br in CCC=NBr 44.2, C-Br in [SiH3]CBr 67.4
ΔH = 116.7 - 111.6 = 5.1 kcal/mol

CCCN=CCOC + OO → O + COCC=NCCCO
Broken: H-C in CCCN=CCOC 101.5, O-O in OO 50.1
Formed: H-O in O 118.6, C-O in COCC=NCCCO 95.2
ΔH = 151.6 - 213.8 = -62.2 kcal/mol